Tautomers (calculated, isolated molecules, 298.15 K, ±0.02 eV)

{"tautomer_a": "CN(C)C(O)=C(O)OCCl", "tautomer_b": "CN(C)C(O)C(=O)OCCl", "delta_h_a_to_b_ev": -0.976, "delta_g_a_to_b_ev": -0.960}
{"tautomer_a": "CN(C)C(=O)C(O)OCCl", "tautomer_b": "CN(C)C(O)C(=O)OCCl", "delta_h_a_to_b_ev": 0.299, "delta_g_a_to_b_ev": 0.320}
{"tautomer_a": "CN(C)C(O)=C(O)OCF", "tautomer_b": "CN(C)C(O)C(=O)OCF", "delta_h_a_to_b_ev": -0.984, "delta_g_a_to_b_ev": -0.964}
{"tautomer_a": "CN(C)C(=O)C(O)OCF", "tautomer_b": "CN(C)C(O)C(=O)OCF", "delta_h_a_to_b_ev": 0.288, "delta_g_a_to_b_ev": 0.313}